Conformers of COC(=O)[C@H]1[C@@H](C(=O)Nc2noc(Br)n2)C[C@]2(CNO)CCC[C@H]12, computed (isolated molecules, atoms numbered as in the SMILES, hydrogens last, ±0.1 kcal/mol)

{"conformer": "1", "shape": "C1-O2-C3-O4 -3°; O2-C3-C5-C6 -141°; C5-C6-C7-O8 7°; C6-C7-N9-C10 3°; C7-N9-C10-N11 -1°; hydrogen bond O20-H···O8 1.86 Å", "relative_energy_kcal_per_mol": 0.00}
{"conformer": "2", "shape": "C1-O2-C3-O4 4°; O2-C3-C5-C6 39°; C5-C6-C7-O8 11°; C6-C7-N9-C10 2°; C7-N9-C10-N11 -176°", "relative_energy_kcal_per_mol": 4.12}
{"conformer": "3", "shape": "C1-O2-C3-O4 -2°; O2-C3-C5-C6 -153°; C5-C6-C7-O8 27°; C6-C7-N9-C10 -179°; C7-N9-C10-N11 8°", "relative_energy_kcal_per_mol": 5.16}
{"conformer": "4", "shape": "C1-O2-C3-O4 -2°; O2-C3-C5-C6 -150°; C5-C6-C7-O8 29°; C6-C7-N9-C10 -173°; C7-N9-C10-N11 4°; hydrogen bond O20-H···O8 2.04 Å", "relative_energy_kcal_per_mol": 5.37}
{"conformer": "5", "shape": "C1-O2-C3-O4 -2°; O2-C3-C5-C6 -149°; C5-C6-C7-O8 13°; C6-C7-N9-C10 9°; C7-N9-C10-N11 171°", "relative_energy_kcal_per_mol": 5.82}